Calculated vibrations of OCO/N=C\c1ccnnc1O, C6H7N3O3 (isolated molecules, harmonic)

Frequencies (harmonic, cm-1): 21, 50, 117, 129, 160, 234, 255, 310, 392, 418, 463, 500, 521, 573, 586, 619, 633, 740, 795, 830, 873, 888, 928, 940, 993, 1039, 1075, 1087, 1124, 1132, 1186, 1238, 1276, 1306, 1324, 1384, 1409, 1426, 1443, 1490, 1517, 1606, 1632, 1667, 3064, 3165, 3205, 3210, 3271, 3763, 3827
Zero-point energy: 3.833 eV
Entropy at 298.15 K (vibrations below 60 cm^-1 counted as 60): 428.3 J/(mol K)
Rotational constants (GHz): 2.150, 0.493, 0.413